Relaxed molecules: calculated positions (Å); atoms in no particular order

19
C8H8O3
H 2.91 0.39 1.01
H -3.26 0.05 -1.00
C 0.12 -1.71 -0.38
C -2.31 -0.45 -0.83
O 3.28 1.22 1.33
C -2.17 -1.80 -1.11
H -1.37 1.34 -0.12
O 2.47 3.28 1.58
C -0.03 -0.35 -0.11
C -0.95 -2.42 -0.88
C 2.31 2.14 1.25
H 0.73 2.25 -0.17
C 0.98 1.65 0.71
H 0.22 1.82 1.47
O 1.09 0.28 0.39
H -3.01 -2.36 -1.50
H -0.83 -3.48 -1.09
C -1.24 0.29 -0.33
H 1.08 -2.18 -0.19

SMILES: O=C(O)COc1ccccc1

---

30
C10H20
H 2.17 -1.25 -0.78
H 0.48 1.96 -3.11
C -0.89 -0.53 1.41
H -2.21 -2.24 1.14
H 3.03 -0.63 -2.20
H 0.61 1.40 -0.04
H 0.56 -0.44 -2.49
H -1.76 1.43 1.79
C 1.09 0.29 -1.87
H -0.01 1.37 2.02
H -1.68 0.47 -1.89
C 2.38 -0.35 -1.37
C 1.39 1.52 -2.72
C 0.20 0.65 -0.71
H 2.93 0.34 -0.73
C -0.94 0.81 2.14
C -2.21 -1.27 1.64
C 0.26 -1.36 1.97
H 1.91 2.28 -2.13
H -0.65 -1.35 -0.60
H -3.05 -0.69 1.24
H 0.14 -1.52 3.04
C -1.30 0.72 -0.91
C -0.68 -0.39 -0.09
H -1.84 1.50 -0.39
H 0.30 -2.34 1.49
H 1.21 -0.86 1.80
H -2.39 -1.43 2.70
H 2.04 1.27 -3.57
H -1.09 0.64 3.20

SMILES: CC(C)[C@H]1C[C@@H]1C(C)(C)C

---

19
C5H11BrOS
H 1.82 -0.69 -1.02
H -4.20 -0.93 0.42
H -3.57 0.03 -0.95
H 3.95 0.44 -0.39
Br -1.18 1.55 -1.49
C -0.73 0.08 -0.30
C 3.09 0.48 0.27
H 3.21 -0.29 1.03
C 1.79 0.27 -0.51
H 0.53 1.27 0.94
H 1.69 1.04 -1.27
H 0.66 -0.48 1.17
H 3.09 1.44 0.77
S -2.07 -0.09 0.92
H -2.95 -1.63 -0.65
O -1.68 -1.24 1.77
C -3.33 -0.72 -0.20
H -0.71 -0.83 -0.91
C 0.58 0.31 0.41

SMILES: CCC[C@H](Br)[S@@](C)=O

---

24
C8H14N2
H -0.04 -1.08 2.53
C 0.54 -1.99 -0.75
H -1.85 -2.49 0.45
C -1.64 -1.43 0.32
C 0.16 0.28 0.17
C 0.42 -1.64 1.71
C 0.76 1.21 0.99
N -0.14 3.10 -2.00
H 1.50 -1.50 1.76
H 0.20 -2.70 1.85
H 0.17 -1.71 -1.74
H 1.16 3.40 0.67
C 0.16 2.27 -0.90
H 0.35 -3.06 -0.61
C 0.76 2.46 0.32
H 0.70 3.55 -2.36
H -0.66 0.55 -1.78
H -0.79 3.83 -1.75
C -0.13 -1.18 0.36
H 1.16 1.01 1.97
H 1.62 -1.84 -0.74
H -2.07 -1.11 -0.63
H -2.14 -0.88 1.12
N -0.20 0.95 -0.97

SMILES: CC(C)(C)c1ccc(N)[nH]1

---

29
C13H12O4
C 0.13 1.48 -2.01
C -1.24 -0.49 -1.22
H 1.01 1.54 -2.66
H 2.12 -0.16 -1.15
C 0.01 0.10 -1.42
H 1.94 -2.38 -0.14
O -1.65 4.68 0.72
C 1.14 -0.60 -1.02
O -0.89 2.97 -0.48
C -0.95 3.72 0.69
C 0.32 2.50 -0.92
C -1.36 -1.74 -0.64
H -0.65 3.65 2.77
C 0.72 -4.39 0.71
C -0.21 -2.44 -0.25
H -0.76 1.73 -2.58
H 1.37 -4.60 -0.14
C -0.23 1.73 1.99
H 0.83 3.52 1.81
H -2.14 0.04 -1.51
H 0.35 -5.32 1.12
C 1.04 -1.86 -0.44
H 1.28 -3.85 1.47
C -0.28 0.52 2.02
C -0.20 3.18 1.90
H -0.31 -0.54 2.03
H -2.32 -2.20 -0.49
O -0.43 -3.66 0.31
O 1.37 2.87 -0.48

SMILES: C#CCC(=O)OC(=O)Cc1ccc(OC)cc1

---

26
C7H14O4S
C -0.62 -0.42 -1.30
O -0.97 1.11 0.99
C 1.28 0.75 1.85
S -0.87 -2.04 -1.99
C 0.35 -0.50 -0.13
C 1.30 2.07 2.56
O 0.43 -2.56 -2.32
O 1.67 -0.74 -0.56
H -1.12 -1.13 -4.15
H -0.21 0.22 -2.08
H -0.94 1.77 1.69
H -2.68 -1.25 -3.27
H 2.28 0.47 1.51
H 0.01 -1.28 0.56
C 0.68 2.29 3.72
H 1.81 2.88 2.07
H 0.17 1.50 4.25
H 0.75 1.59 -0.07
H 0.90 -0.03 2.51
C -1.73 -1.74 -3.50
H 0.70 3.27 4.19
H -1.91 -2.72 -3.94
H -1.60 -0.05 -0.97
H 1.65 -1.52 -1.13
C 0.37 0.82 0.62
O -1.72 -2.79 -1.12

SMILES: C=CC[C@H](O)[C@H](O)CS(C)(=O)=O

---

29
C11H14N2O2
O 0.49 -3.60 3.33
H -1.58 2.77 -3.24
H 0.03 -2.90 0.41
C -0.63 1.12 -2.25
O -0.89 -2.29 4.39
N -0.60 -2.04 2.22
H 2.50 1.16 -0.96
H -0.19 -1.37 -1.51
H -1.21 0.84 0.81
H -0.77 -0.10 3.03
C -1.27 -0.74 2.30
H 1.33 -2.40 1.48
C 1.60 1.51 -1.45
C 0.40 3.27 -2.58
C 0.55 -0.73 -1.02
N -0.31 -2.68 3.38
H 2.40 3.46 -1.83
C 1.55 2.81 -1.94
H -1.86 -0.69 0.23
C 0.28 -0.73 0.48
C -1.11 -0.24 0.88
H -2.31 -0.87 2.62
H 0.36 4.28 -2.96
H 1.02 -0.10 0.98
H 1.53 -1.18 -1.21
H -1.48 0.46 -2.37
C 0.35 -2.13 1.11
C 0.51 0.65 -1.60
C -0.69 2.42 -2.74

SMILES: O=[N+]([O-])N1CC[C@H](Cc2ccccc2)C1